# Geometry (computed, gas phase, Å, at the energy minimum)

15
C4H3N3O5
C 0.094 -2.619 -0.496
N 1.743 1.857 0.053
H -1.441 -1.536 0.622
C -0.848 -1.441 -0.286
H 0.773 -2.865 0.331
O 0.241 2.932 1.231
H -1.273 -1.721 -2.104
N 2.216 3.105 0.399
O -1.666 -1.247 -1.358
O 0.096 -3.217 -1.540
O 0.071 -0.335 -0.106
O -1.515 0.797 1.052
C -0.435 0.716 0.546
N 1.383 3.749 1.074
C 0.562 1.826 0.583

Structure: O=C[C@H](O)OC(=O)c1nnno1